# Electron affinities of radicals (calculated, gas phase, 298.15 K, machine-learned potential, ±2 kJ/mol)

radical: anion, electron affinity (kJ/mol)
COCO[CH]C=O: COCO[CH-]C=O, 160.5
COCOC[CH]C(=O)O: COCOC[CH-]C(=O)O, 189.3
COCOCCC([O])=O: COCOCCC(=O)[O-], 340.0
COCOC[CH]C(C)=O: COCOC[CH-]C(C)=O, 197.6
[CH2]C(=O)CCOCOC: [CH2-]C(=O)CCOCOC, 195.4